# Bond lengths and angles (computed, isolated molecules, atoms numbered as in the SMILES, hydrogens last)

## O=C(Nc1nnn[nH]1)N[C@@H]1C[C@H]2CCCS[C@H]2CCN1

bond: length (Å)
- O1=C2: 1.224
- C2-N3: 1.383
- N3-C4: 1.373
- C4:N5: 1.312
- N5:N6: 1.364
- N6:N7: 1.284
- N7:N8: 1.353
- C2-N9: 1.352
- N9-C10: 1.476
- C10-C11: 1.526
- C11-C12: 1.532
- C12-C13: 1.528
- C13-C14: 1.526
- C14-C15: 1.521
- C15-S16: 1.809
- S16-C17: 1.820
- C17-C18: 1.528
- C18-C19: 1.524
- C19-N20: 1.456
- N8:C4: 1.335
- N20-C10: 1.435
- C17-C12: 1.538

angle: value (degrees)
- O1-C2-N3: 121.5
- O1-C2-N9: 123.4
- N3-C2-N9: 115.0
- C2-N3-C4: 123.1
- N3-C4-N5: 124.2
- N3-C4-N8: 126.1
- N5-C4-N8: 109.6
- C4-N5-N6: 104.8
- N5-N6-N7: 111.5
- N6-N7-N8: 106.3
- N7-N8-C4: 107.8
- C2-N9-C10: 120.1
- N9-C10-C11: 105.9
- N9-C10-N20: 114.5

## NCc1nccc(C(=O)O)c1C(F)(F)F

bond: length (Å)
- N1-C2: 1.457
- C2-C3: 1.513
- C3:N4: 1.339
- N4:C5: 1.330
- C5:C6: 1.387
- C6:C7: 1.387
- C7-C8: 1.498
- C8=O9: 1.200
- C8-O10: 1.342
- C7:C11: 1.397
- C11-C12: 1.509
- C12-F13: 1.335
- C12-F14: 1.335
- C12-F15: 1.342
- C11:C3: 1.403

angle: value (degrees)
- N1-C2-C3: 114.0
- C2-C3-N4: 113.7
- C2-C3-C11: 124.5
- N4-C3-C11: 121.8
- C3-N4-C5: 118.8
- N4-C5-C6: 123.3
- C5-C6-C7: 118.5
- C6-C7-C8: 116.1
- C6-C7-C11: 118.7
- C8-C7-C11: 125.1
- C7-C8-O9: 124.1
- C7-C8-O10: 111.5
- O9-C8-O10: 124.2
- C7-C11-C12: 121.2

## CC(C)NN(/C(OC(F)(F)F)=C(/F)Sc1nnns1)c1nnsn1

bond: length (Å)
- C1-C2: 1.516
- C2-C3: 1.517
- C2-N4: 1.473
- N4-N5: 1.407
- N5-C6: 1.392
- C6-O7: 1.380
- O7-C8: 1.359
- C8-F9: 1.328
- C8-F10: 1.313
- C8-F11: 1.335
- C6=C12: 1.338
- C12-F13: 1.336
- C12-S14: 1.742
- S14-C15: 1.747
- C15:N16: 1.312
- N16:N17: 1.355
- N17:N18: 1.275
- N18:S19: 1.684
- N5-C20: 1.378
- C20:N21: 1.375
- N21:N22: 1.293
- N22:S23: 1.648
- S23:N24: 1.622
- S19:C15: 1.701
- N24:C20: 1.317

angle: value (degrees)
- C1-C2-C3: 112.0
- C1-C2-N4: 109.6
- C3-C2-N4: 106.6
- C2-N4-N5: 112.4
- N4-N5-C6: 115.6
- N4-N5-C20: 119.4
- C6-N5-C20: 121.4
- N5-C6-O7: 118.0
- N5-C6-C12: 123.9
- O7-C6-C12: 118.0
- C6-O7-C8: 116.4
- O7-C8-F9: 111.8
- O7-C8-F10: 107.6
- O7-C8-F11: 112.2

## C#CC1=NCCO1

bond: length (Å)
- C1#C2: 1.204
- C2-C3: 1.429
- C3=N4: 1.271
- N4-C5: 1.469
- C5-C6: 1.537
- C6-O7: 1.444
- O7-C3: 1.359

angle: value (degrees)
- C1-C2-C3: 179.2
- C2-C3-N4: 125.3
- C2-C3-O7: 115.2
- N4-C3-O7: 119.5
- C3-N4-C5: 105.7
- N4-C5-C6: 104.7
- C5-C6-O7: 103.9
- C6-O7-C3: 105.1

## CC(=O)c1cc(CCO)[nH]n1

bond: length (Å)
- C1-C2: 1.504
- C2=O3: 1.216
- C2-C4: 1.477
- C4:C5: 1.411
- C5:C6: 1.376
- C6-C7: 1.492
- C7-C8: 1.516
- C8-O9: 1.427
- C6:N10: 1.359
- N10:N11: 1.335
- N11:C4: 1.335

angle: value (degrees)
- C1-C2-O3: 122.5
- C1-C2-C4: 117.4
- O3-C2-C4: 120.1
- C2-C4-C5: 127.5
- C2-C4-N11: 121.0
- C5-C4-N11: 111.6
- C4-C5-C6: 104.8
- C5-C6-C7: 131.9
- C5-C6-N10: 105.8
- C7-C6-N10: 122.3
- C6-C7-C8: 113.3
- C7-C8-O9: 107.5
- C6-N10-N11: 113.6
- N10-N11-C4: 104.2